Computed positions (Å), relaxed molecules. Atoms in the order of the SMILES, hydrogens last

| atom | x (Å) | y (Å) | z (Å) |
| --- | --- | --- | --- |
| O1 | -1.867 | -0.098 | 0.969 |
| C2 | -0.639 | -0.101 | 1.135 |
| C3 | 0.302 | 0.003 | 0.053 |
| C4 | -0.142 | 0.109 | -1.224 |
| O5 | -1.425 | 0.126 | -1.559 |
| C6 | 0.750 | 0.220 | -2.418 |
| O7 | 2.097 | 0.194 | -2.003 |
| C8 | -0.110 | -0.219 | 2.545 |
| O9 | -1.146 | -0.315 | 3.478 |
| H10 | 1.363 | -0.004 | 0.242 |
| H11 | -1.931 | 0.050 | -0.716 |
| H12 | 0.497 | 1.149 | -2.936 |
| H13 | 0.510 | -0.612 | -3.087 |
| H14 | 2.652 | 0.225 | -2.784 |
| H15 | 0.538 | -1.100 | 2.592 |
| H16 | 0.515 | 0.656 | 2.747 |
| H17 | -1.963 | -0.279 | 2.964 |

Bonds of each atom but hydrogen, with their lengths:
O1: C2 1.239
C2: O1 1.239, C3 1.438, C8 1.511
C3: C2 1.438, C4 1.356, H10 1.078
C4: C3 1.356, O5 1.326, C6 1.495
O5: C4 1.326, H11 0.986
C6: C4 1.495, O7 1.410, H12 1.093, H13 1.094
O7: C6 1.410, H14 0.959
C8: C2 1.511, O9 1.397, H15 1.095, H16 1.094
O9: C8 1.397, H17 0.966

Double bonds: O1=C2, C3=C4

C3=C4 Z: C2 and O5 on the same side

SMILES: O=C(/C=C(\O)CO)CO


| atom | x (Å) | y (Å) | z (Å) |
| --- | --- | --- | --- |
| N1 | 3.899 | 1.435 | -0.774 |
| C2 | 3.295 | 0.994 | 0.108 |
| C3 | 2.510 | 0.432 | 1.201 |
| C4 | 1.102 | -0.031 | 0.807 |
| O5 | 0.618 | -0.959 | 1.434 |
| C6 | 0.430 | 0.700 | -0.252 |
| C7 | -0.863 | 0.475 | -0.568 |
| O8 | -1.433 | 1.144 | -1.574 |
| C9 | -1.769 | -0.491 | 0.112 |
| C10 | -2.337 | -1.593 | -0.667 |
| O11 | -3.115 | -0.420 | -0.386 |
| H12 | 3.029 | -0.419 | 1.635 |
| H13 | 2.401 | 1.189 | 1.979 |
| H14 | 0.974 | 1.444 | -0.815 |
| H15 | -2.372 | 0.894 | -1.570 |
| H16 | -1.666 | -0.602 | 1.180 |
| H17 | -2.661 | -2.485 | -0.150 |
| H18 | -2.046 | -1.705 | -1.703 |

Bonds of each atom but hydrogen, with their lengths:
N1: C2 1.156
C2: N1 1.156, C3 1.458
C3: C2 1.458, C4 1.534, H12 1.087, H13 1.091
C4: C3 1.534, O5 1.220, C6 1.452
O5: C4 1.220
C6: C4 1.452, C7 1.350, H14 1.080
C7: C6 1.350, O8 1.336, C9 1.489
O8: C7 1.336, H15 0.972
C9: C7 1.489, C10 1.464, O11 1.437, H16 1.079
C10: C9 1.464, O11 1.435, H17 1.081, H18 1.082
O11: C9 1.437, C10 1.435

Double bonds: C4=O5, C6=C7
Triple bond: N1#C2

C6=C7 E: C4 and O8 on opposite sides

SMILES: N#CCC(=O)/C=C(/O)[C@@H]1CO1


| atom | x (Å) | y (Å) | z (Å) |
| --- | --- | --- | --- |
| C1 | 0.833 | -3.421 | -2.635 |
| C2 | 1.692 | -2.918 | -1.751 |
| C3 | 1.391 | -1.787 | -0.820 |
| C4 | 1.462 | -2.223 | 0.640 |
| C5 | 1.209 | -1.107 | 1.621 |
| C6 | 1.019 | 0.146 | 1.286 |
| C7 | 0.761 | 1.378 | 0.927 |
| Si8 | -0.977 | 1.942 | 0.543 |
| C9 | -1.455 | 3.305 | 1.728 |
| C10 | -2.132 | 0.489 | 0.720 |
| C11 | -1.018 | 2.599 | -1.205 |
| H12 | 1.102 | -4.247 | -3.277 |
| H13 | -0.164 | -3.011 | -2.742 |
| H14 | 2.682 | -3.357 | -1.672 |
| H15 | 2.106 | -0.975 | -0.981 |
| H16 | 0.400 | -1.384 | -1.036 |
| H17 | 0.733 | -3.018 | 0.813 |
| H18 | 2.442 | -2.662 | 0.844 |
| H19 | 1.185 | -1.365 | 2.674 |
| H20 | 1.596 | 2.071 | 0.842 |
| H21 | -2.454 | 3.683 | 1.506 |
| H22 | -1.449 | 2.948 | 2.758 |
| H23 | -0.760 | 4.143 | 1.661 |
| H24 | -3.158 | 0.786 | 0.494 |
| H25 | -2.110 | 0.090 | 1.734 |
| H26 | -1.857 | -0.317 | 0.040 |
| H27 | -0.318 | 3.426 | -1.329 |
| H28 | -2.014 | 2.962 | -1.462 |
| H29 | -0.747 | 1.822 | -1.920 |

Bonds of each atom but hydrogen, with their lengths:
C1: C2 1.331, H12 1.080, H13 1.083
C2: C1 1.331, C3 1.496, H14 1.086
C3: C2 1.496, C4 1.525, H15 1.094, H16 1.091
C4: C3 1.525, C5 1.507, H17 1.092, H18 1.093
C5: C4 1.507, C6 1.311, H19 1.084
C6: C5 1.311, C7 1.309
C7: C6 1.309, Si8 1.867, H20 1.088
Si8: C7 1.867, C9 1.868, C10 1.865, C11 1.868
C9: Si8 1.868, H21 1.091, H22 1.090, H23 1.091
C10: Si8 1.865, H24 1.092, H25 1.090, H26 1.090
C11: Si8 1.868, H27 1.091, H28 1.091, H29 1.090

Double bonds: C1=C2, C5=C6, C6=C7

SMILES: C=CCCC=C=C[Si](C)(C)C